Computed electron affinities of radicals (gas phase, 298.15 K, machine-learned potential, ±0.03 eV)

radical                       anion                          electron affinity (eV)
C=CC=CS[C](C=C)C(=O)OC        C=CC=CS[C-](C=C)C(=O)OC        2.226
[CH2]S(=O)C(C=C)SC=Cc1ccncc1  C=CC(SC=Cc1ccncc1)S([CH2-])=O  2.397
C=C[C](SC=Cc1ccncc1)S(C)=O    C=C[C-](SC=Cc1ccncc1)S(C)=O    2.411
C=C[C](SC=Cc1ccncc1)C(=O)OC   C=C[C-](SC=Cc1ccncc1)C(=O)OC   2.423